Conformers (computed, gas phase, atoms numbered as in the SMILES, hydrogens last, machine-learned potential, ±0.1 kcal/mol)

**COC[C@@]1(C)CC[C@@](/C=N/O)(CO)C1**

conformer: shape | ΔE (kcal/mol)
- 1: C1-O2-C3-C4 -179°; O2-C3-C4-C5 178°; C7-C8-C9-N10 120°; C9-N10-O11-H28 -179°; C7-C8-C12-O13 -59°; hydrogen bond O13-H···N10 2.18 Å | 0.00
- 2: C1-O2-C3-C4 179°; O2-C3-C4-C5 61°; C7-C8-C9-N10 119°; C9-N10-O11-H28 -179°; C7-C8-C12-O13 -61°; hydrogen bond O13-H···N10 2.14 Å | 0.63
- 3: C1-O2-C3-C4 179°; O2-C3-C4-C5 -64°; C7-C8-C9-N10 126°; C9-N10-O11-H28 179°; C7-C8-C12-O13 176°; hydrogen bond O13-H···N10 2.14 Å | 1.20
- 4: C1-O2-C3-C4 179°; O2-C3-C4-C5 176°; C7-C8-C9-N10 8°; C9-N10-O11-H28 -180°; C7-C8-C12-O13 54°; hydrogen bond O13-H···O2 1.92 Å | 1.37

**COC[C@@]1(C)CC[C@](/C=N\O)(CO)C1**

- 1: C1-O2-C3-C4 180°; O2-C3-C4-C5 -66°; C7-C8-C9-N10 178°; C9-N10-O11-H28 -179°; C7-C8-C12-O13 69° | 0.00
- 2: C1-O2-C3-C4 180°; O2-C3-C4-C5 177°; C7-C8-C9-N10 -69°; C9-N10-O11-H28 179°; C7-C8-C12-O13 177° | 0.25
- 3: C1-O2-C3-C4 -180°; O2-C3-C4-C5 -58°; C7-C8-C9-N10 -52°; C9-N10-O11-H28 180°; C7-C8-C12-O13 50°; hydrogen bond O13-H···O11 1.93 Å | 0.59
- 4: C1-O2-C3-C4 -179°; O2-C3-C4-C5 -59°; C7-C8-C9-N10 63°; C9-N10-O11-H28 -180°; C7-C8-C12-O13 66° | 0.88
- 5: C1-O2-C3-C4 -179°; O2-C3-C4-C5 177°; C7-C8-C9-N10 -58°; C9-N10-O11-H28 178°; C7-C8-C12-O13 -177° | 1.15

**CC(C)[C@@H]1C[C@@H]2C[C@@H](O)N[C@@H]2[C@H](/C=N\O)C1**

- 1: C1-C2-C4-C5 68°; C7-C8-O9-H31 164°; C11-C12-C13-N14 156°; C13-N14-O15-H36 -178°; C2 on C4 equatorial; C7 on C6 equatorial; N10 on C11 axial; C13 on C12 equatorial | 0.00
- 2: C1-C2-C4-C5 67°; C7-C8-O9-H31 -169°; C11-C12-C13-N14 80°; C13-N14-O15-H36 178°; C2 on C4 equatorial; C7 on C6 equatorial; N10 on C11 axial; C13 on C12 equatorial | 0.07
- 3: C1-C2-C4-C5 -167°; C7-C8-O9-H31 51°; C11-C12-C13-N14 79°; C13-N14-O15-H36 177°; C2 on C4 equatorial; C7 on C6 equatorial; N10 on C11 axial; C13 on C12 equatorial | 0.12
- 4: C1-C2-C4-C5 -166°; C7-C8-O9-H31 -70°; C11-C12-C13-N14 81°; C13-N14-O15-H36 179°; C2 on C4 equatorial; C7 on C6 equatorial; N10 on C11 axial; C13 on C12 equatorial | 0.67
- 5: C1-C2-C4-C5 57°; C7-C8-O9-H31 -71°; C11-C12-C13-N14 80°; C13-N14-O15-H36 179°; C2 on C4 equatorial; C7 on C6 equatorial; N10 on C11 axial; C13 on C12 equatorial | 0.68

**CC(C)[C@@H]1C[C@@H]2C[C@@H](O)N[C@H]2[C@@H](/C=N\O)C1**

- 1: C1-C2-C4-C5 -177°; C7-C8-O9-H31 141°; C11-C12-C13-N14 -166°; C13-N14-O15-H36 178°; C2 on C4 equatorial; C7 on C6 equatorial; N10 on C11 equatorial; C13 on C12 axial | 0.00
- 2: C1-C2-C4-C5 58°; C7-C8-O9-H31 141°; C11-C12-C13-N14 -166°; C13-N14-O15-H36 178°; C2 on C4 equatorial; C7 on C6 equatorial; N10 on C11 equatorial; C13 on C12 axial | 0.06
- 3: C1-C2-C4-C5 -53°; C7-C8-O9-H31 105°; C11-C12-C13-N14 -95°; C13-N14-O15-H36 -179°; C2 on C4 equatorial; C7 on C6 equatorial; N10 on C11 equatorial; C13 on C12 axial | 1.04

**CC(C)[C@@H]1C[C@H]2C[C@@H](O)N[C@@H]2[C@@H](/C=N/O)C1**

- 1: C1-C2-C4-C5 -177°; C7-C8-O9-H31 -174°; C11-C12-C13-N14 -8°; C13-N14-O15-H36 -179° | 0.00
- 2: C1-C2-C4-C5 -57°; C7-C8-O9-H31 54°; C11-C12-C13-N14 -5°; C13-N14-O15-H36 180° | 0.31
- 3: C1-C2-C4-C5 -160°; C7-C8-O9-H31 54°; C11-C12-C13-N14 -5°; C13-N14-O15-H36 180° | 0.36
- 4: C1-C2-C4-C5 -178°; C7-C8-O9-H31 50°; C11-C12-C13-N14 -111°; C13-N14-O15-H36 180° | 1.06

**CC(=O)/C=C/C=C/C=C/C=O**

- 1: C1-C2-C4-C5 0°; C4-C5-C6-C7 -180°; C6-C7-C8-C9 180°; C8-C9-C10-O11 -180° | 0.00
- 2: C1-C2-C4-C5 178°; C4-C5-C6-C7 179°; C6-C7-C8-C9 180°; C8-C9-C10-O11 180° | 0.17
- 3: C1-C2-C4-C5 1°; C4-C5-C6-C7 -180°; C6-C7-C8-C9 -180°; C8-C9-C10-O11 0° | 1.70
- 4: C1-C2-C4-C5 -177°; C4-C5-C6-C7 -179°; C6-C7-C8-C9 -179°; C8-C9-C10-O11 1° | 1.75
- 5: C1-C2-C4-C5 0°; C4-C5-C6-C7 180°; C6-C7-C8-C9 -19°; C8-C9-C10-O11 -179° | 3.05